# Isomers, calculated (isolated molecules, 298.15 K)

## C9H4ClNO (±2 kJ/mol)

{"isomer": "N#Cc1ccc2cc(Cl)oc2c1", "delta_h_relative_to_the_lowest_isomer_listed_kj_per_mol": 0.0}
{"isomer": "N#Cc1cc2ccc(Cl)cc2o1", "delta_h_relative_to_the_lowest_isomer_listed_kj_per_mol": 4.8}

## C11H15FN8O2 (±1.3 kJ/mol)

{"isomer": "COc1nc(F)n(C)c1N(C)c1c(/C=N/O)cnnc1NN", "delta_h_relative_to_the_lowest_isomer_listed_kj_per_mol": 0.0}
{"isomer": "COc1nc(F)n(C)c1N(C)c1c(/C=N\\O)cnnc1NN", "delta_h_relative_to_the_lowest_isomer_listed_kj_per_mol": 10.1}

## C8H15NO4 (±2 kJ/mol)

{"isomer": "CC(C)(C)COC(=O)[C@H](O)C(N)=O", "delta_h_relative_to_the_lowest_isomer_listed_kj_per_mol": 0.0}
{"isomer": "CC(=O)NCOC(=O)[C@H](O)C(C)C", "delta_h_relative_to_the_lowest_isomer_listed_kj_per_mol": 9.9}
{"isomer": "CC(C)(C)[C@H](O)C(=O)OCC(N)=O", "delta_h_relative_to_the_lowest_isomer_listed_kj_per_mol": 12.1}
{"isomer": "CC(=O)N[C@H](O)C(=O)OCC(C)C", "delta_h_relative_to_the_lowest_isomer_listed_kj_per_mol": 17.3}
{"isomer": "COC(=O)[C@H](NC(C)(C)C)C(=O)O", "delta_h_relative_to_the_lowest_isomer_listed_kj_per_mol": 29.6}
{"isomer": "CO[C@@H]1[C@@H](C=O)CO[C@H]1CCNO", "delta_h_relative_to_the_lowest_isomer_listed_kj_per_mol": 363.9}
{"isomer": "CC(C)[C@H]1CO[C@@H]([N+](=O)[O-])CCO1", "delta_h_relative_to_the_lowest_isomer_listed_kj_per_mol": 410.1}
{"isomer": "CCO[C@H]1CCO[C@H]([N+](=O)[O-])CC1", "delta_h_relative_to_the_lowest_isomer_listed_kj_per_mol": 412.1}

## C10H14ClNOS (±3 kJ/mol)

{"isomer": "COCN(C)c1cc(S)cc(C)c1Cl", "delta_h_relative_to_the_lowest_isomer_listed_kj_per_mol": 0.0}
{"isomer": "C=C[C@]1(C)CN[C@H](C#CO)CS[C@H]1Cl", "delta_h_relative_to_the_lowest_isomer_listed_kj_per_mol": 223.6}

## C9H17O2P (±2 kJ/mol)

{"isomer": "CC(C)/C(O)=C/C(=O)CP(C)C", "delta_h_relative_to_the_lowest_isomer_listed_kj_per_mol": 0.0}
{"isomer": "C=C(C)CC(=O)C[C@H](O)P(C)C", "delta_h_relative_to_the_lowest_isomer_listed_kj_per_mol": 79.9}
{"isomer": "C=C[C@H](CO)OC/C=C/P(C)C", "delta_h_relative_to_the_lowest_isomer_listed_kj_per_mol": 197.4}
{"isomer": "C=C(CO/C=C/COC)P(C)C", "delta_h_relative_to_the_lowest_isomer_listed_kj_per_mol": 241.1}
{"isomer": "CC#CCC(OC)(OC)P(C)C", "delta_h_relative_to_the_lowest_isomer_listed_kj_per_mol": 273.6}

## C13H16O3S (±1.1 kJ/mol)

{"isomer": "C=C(CO/C=C\\c1ccc(C)cc1)S(C)(=O)=O", "delta_h_relative_to_the_lowest_isomer_listed_kj_per_mol": 0.0}
{"isomer": "C=C(CO/C=C/c1ccc(C)cc1)S(C)(=O)=O", "delta_h_relative_to_the_lowest_isomer_listed_kj_per_mol": 1.5}